Electron affinities of radicals, computed (gas phase, 298.15 K, machine-learned potential, ±2 kJ/mol):

| radical | anion | electron affinity (kJ/mol) |
| --- | --- | --- |
| COC(=N)[CH]S(C)(=O)=O | COC(=N)[CH-]S(C)(=O)=O | 273.5 |
| [CH2]S(=O)(=O)CC(=N)OC | [CH2-]S(=O)(=O)CC(=N)OC | 247.9 |
| [C]#CN1CCNCC1 | [C-]#CN1CCNCC1 | 192.8 |
| C#CN1CC[N]CC1 | C#CN1CC[N-]CC1 | 109.5 |